Binding of pairs of molecules (computed, gas phase, best geometry found, against the relaxed molecules far apart, ±0.1 kcal/mol)

pair: interaction energy (kcal/mol), closest contact
- c1ccsc1 with CS(C)=O: -4.8, H···O 2.35 Å
- C/N=C/[SiH3] with C#C: -4.3, N···H 2.26 Å
- COC[C@@H]1CS1 with Clc1ccccc1: -4.5, H···C 2.77 Å